## Proton affinities (computed, isolated molecules, 298.15 K, from a machine-learned potential, ±0.5 kcal/mol)

### C=CCC(=O)CCC

ion formed: atom | proton affinity (kcal/mol)
C=CCC(=[OH+])CCC: O | 203.3

### C=CCC(=O)CCc1ccccc1

C=CCC(=[OH+])CCc1ccccc1: O | 206.8